Enthalpies of isomers, computed (isolated molecules, 298.15 K)

C6H10FNO2 (±1.9 kJ/mol)

isomer: enthalpy above the lowest of these (kJ/mol)
CC(=O)N[C@H]1CO[C@@H](F)C1: 0.0
O=C1C[C@H](F)CCN1CO: 2.1
CC(=O)N[C@H]1C[C@H](F)CO1: 24.3
CON1CC[C@H](F)CC1=O: 187.0
CO[C@H]1CCN(F)C(=O)C1: 252.4

C8H13N (±0.8 kJ/mol)

CC/N=C/C=C/C1CC1: 0.0
CC/N=C/C=C\C1CC1: 1.3
CC/N=C\C=C\C1CC1: 15.4
CC/N=C\C=C/C1CC1: 17.1

C12H21OP (±1 kJ/mol)

C=C[C@H](OC/C=C/P(C)C)C1CCC1: 0.0
C=C[C@H](OC/C=C\P(C)C)C1CCC1: 6.6

C9H15N (±0.8 kJ/mol)

C#CCCN(C)/C=C/CC: 0.0
C#CCCN(C)/C=C\CC: 19.2

C6H11NO2 (±1.7 kJ/mol)

CCCC(=O)CC(N)=O: 0.0
CC(=O)/C=C(\O)N(C)C: 61.2
CC(=O)CCC(=O)CN: 66.3
CC/C(O)=C/C(=O)CN: 68.0
CC(=O)CC(=O)CCN: 76.9
CCCC(=O)C(=O)CN: 99.0
C=CCC(=O)N(C)CO: 116.4
CN(C)CC(=O)/C=C\O: 142.1
NCC/C=C/C(=O)CO: 142.4
NCC(=O)/C=C\CCO: 147.5
CN(C)CC(=O)CC=O: 157.0
COC/C=C/C(=O)CN: 191.4

C15H19N3O2 (±1.3 kJ/mol)

N#Cc1ccc([C@H](C(N)=O)[C@H]2CC[C@H](CO)NC2)cc1: 0.0
N#Cc1ccc([C@H](C(N)=O)[C@@H]2CC[C@@H](CO)NC2)cc1: 9.2
N#Cc1ccc([C@H](C(N)=O)[C@@H]2CC[C@H](CO)NC2)cc1: 17.3